**Reaction thermochemistry (computed, gas phase, 298.15 K, machine-learned potential, ±3 kJ/mol)**

{"reaction": "O=Cc1cncc(Cl)c1 + nitric acid, O[N+](=O)[O-] → O=Cc1cnc([N+](=O)[O-])c(Cl)c1 + water, O", "reaction_enthalpy_kj_per_mol": -92.1}
{"reaction": "O=Cc1cncc(Cl)c1 + methane, C → formaldehyde, C=O + Cc1cncc(Cl)c1", "reaction_enthalpy_kj_per_mol": 43.6}
{"reaction": "Nc1ccc(C(F)(F)F)nn1 + nitric acid, O[N+](=O)[O-] → Nc1cc([N+](=O)[O-])c(C(F)(F)F)nn1 + water, O", "reaction_enthalpy_kj_per_mol": -79.5}
{"reaction": "Nc1ccc(C(F)(F)F)nn1 + chlorine, ClCl → Nc1nnc(C(F)(F)F)cc1Cl + hydrogen chloride, Cl", "reaction_enthalpy_kj_per_mol": -120.7}
{"reaction": "CN=C(C#N)Cc1ccc(N)cc1 + methane, C → acetonitrile, CC#N + CN=CCc1ccc(N)cc1", "reaction_enthalpy_kj_per_mol": 8.1}
{"reaction": "CN=C(C#N)Cc1ccc(N)cc1 + nitric acid, O[N+](=O)[O-] → CN=C(C#N)Cc1ccc(N)cc1[N+](=O)[O-] + water, O", "reaction_enthalpy_kj_per_mol": -120.1}
{"reaction": "CC(=O)NCC(=O)N(C)CNC(C)=O + water, O → CC(=O)NCN(C)C(=O)CN + acetic acid, CC(=O)O", "reaction_enthalpy_kj_per_mol": 31.9}
{"reaction": "CC(=O)NCC(=O)N(C)CNC(C)=O + chlorine, ClCl → CC(=O)NCC(=O)N(C)CNC(=O)CCl + hydrogen chloride, Cl", "reaction_enthalpy_kj_per_mol": -107.1}